Tautomeric equilibria (calculated, isolated molecules, 298.15 K, ±1.7 kJ/mol):

tautomer A: tautomer B, ΔH (A to B) (kJ/mol), ΔG (A to B) (kJ/mol)
O=C(O)CC(CCC(F)(F)F)c1ccccc1: OC(O)=CC(CCC(F)(F)F)c1ccccc1, 104, 104
NCNC(=O)C(N)CF: NCN=C(O)C(N)CF, 57, 58
NCNC(=O)C(N)CF: NCNC(O)C(N)=CF, 117, 116
NCNC(=O)C(N)CF: NCNC(O)=C(N)CF, 104, 104
NCNC(=O)C(N)CF: N=C(CF)C(O)NCN, 92, 92